(CaO)4 clusters by shape (machine-learned potential, ±1.7 kJ/mol), computed

| shape | neighbours per atom | length × width × height (Å) | energy above the lowest (kJ/mol) |
| --- | --- | --- | --- |
| cube | 3.0 | 2.2 × 2.2 × 2.2 | 0 |
| flat ring | 2.0 | 5.0 × 5.0 × 0.0 | 309 |
| flat sheet | 2.5 | 6.5 × 2.3 × 0.0 | 231 |

Lowest (Å):
8
Ca4O4
Ca      1.719      1.630      4.592
O       2.494      2.595      2.821
Ca      0.830      1.896      1.632
O       0.023      0.986      3.418
O       0.639      3.449      5.031
Ca      1.466      4.436      3.295
O      -0.223      3.708      2.160
Ca     -1.082      2.776      3.911

* * *

(KBr)15 clusters by shape (machine-learned potential, ±0.4 kcal/mol)

| shape | neighbours per atom | length × width × height (Å) | energy above the lowest of the shapes tried (kcal/mol) |
| --- | --- | --- | --- |
| stack of 5 rings of 6 atoms | 3.6 | 12.7 × 6.5 × 5.7 | 16.9 |
| stack of 3 rings of 10 atoms | 3.3 | 10.4 × 9.9 × 6.4 | 44.1 |
| block of 2 × 3 × 5 atoms | 3.9 | 12.9 × 6.5 × 3.3 | 0.0 |

Lowest (Å):
atom,x,y,z
K,0.229,0.163,0.308
Br,-0.001,0.030,3.413
K,0.109,0.102,6.577
Br,-0.040,0.044,9.739
K,0.158,0.187,12.846
Br,-0.014,3.269,0.123
K,0.046,3.275,3.367
Br,-0.038,3.285,6.571
K,0.020,3.290,9.777
Br,-0.072,3.295,13.018
K,0.200,6.379,0.300
Br,-0.027,6.519,3.405
K,0.095,6.469,6.570
Br,-0.039,6.534,9.733
K,0.162,6.403,12.840
Br,3.295,0.126,0.257
K,3.234,0.099,3.407
Br,3.287,0.053,6.591
K,3.196,0.101,9.775
Br,3.224,0.139,12.925
K,3.260,3.284,0.201
Br,3.295,3.290,3.400
K,3.252,3.293,6.586
Br,3.269,3.292,9.772
K,3.203,3.297,12.971
Br,3.266,6.442,0.247
K,3.209,6.481,3.397
Br,3.272,6.533,6.581
K,3.196,6.483,9.766
Br,3.227,6.455,12.917

* * *

(KCl)6 clusters by shape (±0.4 kcal/mol)

| shape | neighbours per atom | length × width × height (Å) | energy above the lowest (kcal/mol) |
| --- | --- | --- | --- |
| block of 2 × 2 × 3 atoms | 3.3 | 6.0 × 3.2 × 3.1 | 0.0 |
| six-sided drum | 3.0 | 5.9 × 5.2 × 3.1 | 6.6 |
| flat ring | 2.0 | 10.8 × 10.7 × 0.0 | 55.7 |
| flat sheet | 2.7 | 14.7 × 3.2 × 0.0 | 31.6 |

Lowest (Å):
K 0.108 0.099 0.142
Cl -0.016 -0.010 3.105
K 0.106 0.123 6.067
Cl 0.029 3.039 0.094
K 0.015 3.079 3.095
Cl 0.037 3.064 6.097
Cl 3.048 0.043 0.102
K 3.073 0.030 3.103
Cl 3.047 0.053 6.105
K 2.969 2.983 0.133
Cl 3.105 3.121 3.096
K 2.977 2.993 6.059

* * *

(RbCl)18 clusters by shape (from a machine-learned potential, ±0.4 kcal/mol)

| shape | neighbours per atom | length × width × height (Å) | energy above the lowest of the shapes tried (kcal/mol) |
| --- | --- | --- | --- |
| hollow cage | 3.0 | 13.3 × 9.0 × 8.6 | 87.9 |
| block of 2 × 3 × 6 atoms | 4.0 | 16.0 × 6.4 × 3.3 | 12.6 |
| block of 2 × 2 × 9 atoms | 3.8 | 25.2 × 3.3 × 3.3 | 34.1 |
| stack of 3 rings of 12 atoms | 3.3 | 12.0 × 11.9 × 6.3 | 75.2 |
| stack of 6 rings of 6 atoms | 3.7 | 15.8 × 6.4 × 5.5 | 33.3 |
| block of 3 × 3 × 4 atoms | 4.2 | 9.7 × 6.5 × 6.5 | 0.0 |

Lowest (Å):
36
Rb18Cl18
Rb      0.189      0.170      0.219
Cl      0.075      0.058      3.290
Rb      0.076      0.076      6.533
Cl      0.137      0.156      9.617
Cl      0.077      3.277      0.078
Rb      0.029      3.269      3.347
Cl      0.034      3.275      6.505
Rb      0.083      3.285      9.749
Rb      0.184      6.383      0.230
Cl      0.084      6.478      3.299
Rb      0.093      6.473      6.536
Cl      0.162      6.414      9.621
Cl      3.295      0.065      0.075
Rb      3.284      0.022      3.345
Cl      3.273      0.014      6.505
Rb      3.266      0.072      9.752
Rb      3.293      3.282      0.066
Cl      3.287      3.274      3.265
Rb      3.291      3.271      6.572
Cl      3.286      3.274      9.783
Cl      3.291      6.499      0.090
Rb      3.294      6.526      3.357
Cl      3.291      6.528      6.516
Rb      3.291      6.477      9.763
Rb      6.401      0.174      0.227
Cl      6.494      0.061      3.297
Rb      6.471      0.065      6.537
Cl      6.394      0.131      9.621
Cl      6.510      3.281      0.086
Rb      6.545      3.270      3.354
Cl      6.548      3.265      6.512
Rb      6.490      3.260      9.755
Rb      6.397      6.387      0.234
Cl      6.504      6.481      3.304
Rb      6.487      6.465      6.544
Cl      6.420      6.389      9.627